Isomers, calculated (isolated molecules, 298.15 K, ±0.9 kJ/mol)

**C4H11NO2S**

| isomer | ΔH relative to the lowest isomer listed (kJ/mol) |
| --- | --- |
| NCC[C@H](O)[C@@H](O)S | 0.0 |
| NCC[C@H](O)[C@H](O)S | 0.9 |

**C5H8N4OS**

| isomer | ΔH relative to the lowest isomer listed (kJ/mol) |
| --- | --- |
| CC(C)/C(=N\O)c1nnsn1 | 0.0 |
| CC(C)/C(=N/O)c1nnsn1 | 3.1 |

**C13H22F3NO**

| isomer | ΔH relative to the lowest isomer listed (kJ/mol) |
| --- | --- |
| CC(C)[C@]12CNC[C@H]1CCCC[C@H]2OC(F)(F)F | 0.0 |
| CC(C)[C@]12CNC[C@H]1CCCC[C@@H]2OC(F)(F)F | 8.6 |
| CC(C)[C@]12CNC[C@@H]1CCCC[C@@H]2OC(F)(F)F | 11.3 |
| CC(C)[C@]12CNC[C@@H]1CCCC[C@H]2OC(F)(F)F | 14.7 |